**Acidities (calculated, isolated molecules, 298.15 K, ±2 kJ/mol)**

**C=CCC(=O)NCc1ccccc1**

| ion formed | atom | deprotonation enthalpy (kJ/mol) |
| --- | --- | --- |
| C=CCC(=O)[N-]Cc1ccccc1 | N | 1479 |
| C=C[CH-]C(=O)NCc1ccccc1 | C | 1494 |

**C=CCCC(=O)NC**

| ion formed | atom | deprotonation enthalpy (kJ/mol) |
| --- | --- | --- |
| C=CCCC(=O)[N-]C | N | 1501 |
| C=CC[CH-]C(=O)NC | C | 1563 |

**C=CCCC(=O)NCOC(C)=O**

| ion formed | atom | deprotonation enthalpy (kJ/mol) |
| --- | --- | --- |
| C=CCCC(=O)[N-]COC(C)=O | N | 1474 |
| C=CCCC(=O)NCOC([CH2-])=O | C | 1512 |
| C=CC[CH-]C(=O)NCOC(C)=O | C | 1529 |